**Computed conformers (gas phase, atoms numbered as in the SMILES, hydrogens last, from a machine-learned potential, ±0.1 kcal/mol)**

O=C(Nc1ccnnc1)c1ccnc2ccnnc12:

| conformer | shape | energy above the lowest (kcal/mol) |
| --- | --- | --- |
| 1 | O1-C2-N3-C4 0°; C2-N3-C4-C5 0°; O1-C2-C10-C11 0°; hydrogen bond N3-H···N18 1.85 Å | 0.00 |
| 2 | O1-C2-N3-C4 0°; C2-N3-C4-C5 -179°; O1-C2-C10-C11 0°; hydrogen bond N3-H···N18 1.84 Å | 1.14 |

O=C(Nc1ccnnc1)c1ccsc1:

| conformer | shape | energy above the lowest (kcal/mol) |
| --- | --- | --- |
| 1 | O1-C2-N3-C4 -1°; C2-N3-C4-C5 -5°; O1-C2-C10-C11 168° | 0.00 |
| 2 | O1-C2-N3-C4 1°; C2-N3-C4-C5 4°; O1-C2-C10-C11 17° | 0.12 |
| 3 | O1-C2-N3-C4 1°; C2-N3-C4-C5 -177°; O1-C2-C10-C11 -169° | 1.53 |
| 4 | O1-C2-N3-C4 -2°; C2-N3-C4-C5 177°; O1-C2-C10-C11 -16° | 1.66 |
| 5 | O1-C2-N3-C4 -153°; C2-N3-C4-C5 18°; O1-C2-C10-C11 -144° | 4.58 |

O=C(Nc1ccnnc1)c1cocn1:

| conformer | shape | energy above the lowest (kcal/mol) |
| --- | --- | --- |
| 1 | O1-C2-N3-C4 0°; C2-N3-C4-C5 0°; O1-C2-C10-C11 0°; hydrogen bond N3-H···N14 2.24 Å | 0.00 |
| 2 | O1-C2-N3-C4 1°; C2-N3-C4-C5 179°; O1-C2-C10-C11 0°; hydrogen bond N3-H···N14 2.22 Å | 1.33 |

O=C(Nc1ccnnc1)c1ncccn1:

| conformer | shape | energy above the lowest (kcal/mol) |
| --- | --- | --- |
| 1 | O1-C2-N3-C4 0°; C2-N3-C4-C5 0°; O1-C2-C10-N11 0°; hydrogen bond N3-H···N15 2.11 Å | 0.00 |
| 2 | O1-C2-N3-C4 0°; C2-N3-C4-C5 179°; O1-C2-C10-N11 0°; hydrogen bond N3-H···N15 2.10 Å | 1.54 |

O=C(Nc1ccnnc1)c1nnco1:

| conformer | shape | energy above the lowest (kcal/mol) |
| --- | --- | --- |
| 1 | O1-C2-N3-C4 0°; C2-N3-C4-C5 1°; O1-C2-C10-N11 -180° | 0.00 |
| 2 | O1-C2-N3-C4 0°; C2-N3-C4-C5 179°; O1-C2-C10-N11 -180° | 1.18 |
| 3 | O1-C2-N3-C4 0°; C2-N3-C4-C5 0°; O1-C2-C10-N11 0° | 4.65 |
| 4 | O1-C2-N3-C4 0°; C2-N3-C4-C5 179°; O1-C2-C10-N11 0° | 6.23 |

O=C(Nc1ccnnc1Oc1csc(S)n1)c1cnns1:

| conformer | shape | energy above the lowest (kcal/mol) |
| --- | --- | --- |
| 1 | O1-C2-N3-C4 -1°; C2-N3-C4-C5 -1°; N8-C9-O10-C11 -1°; C9-O10-C11-C12 0°; S13-C14-S15-H26 179° | 0.00 |
| 2 | O1-C2-N3-C4 1°; C2-N3-C4-C5 2°; N8-C9-O10-C11 -1°; C9-O10-C11-C12 -1°; S13-C14-S15-H26 0° | 0.12 |
| 3 | O1-C2-N3-C4 1°; C2-N3-C4-C5 3°; N8-C9-O10-C11 -1°; C9-O10-C11-C12 0°; S13-C14-S15-H26 -1° | 0.54 |
| 4 | O1-C2-N3-C4 -5°; C2-N3-C4-C5 0°; N8-C9-O10-C11 -94°; C9-O10-C11-C12 82°; S13-C14-S15-H26 -2°; hydrogen bond N3-H···N16 2.13 Å | 1.73 |